Reaction thermochemistry (calculated, gas phase, 298.15 K, ±0.017 to 0.04 eV)

reaction: heat of reaction (eV); ΔG (eV)
C=C(C)CC(C=O)=NC + hydrogen ([H][H]) = C=C(C)CC(C=O)NC: -0.807; -0.426
C=C(C)CC(C=O)=NC + hydrogen ([H][H]) = C=C(C)CC(CO)=NC: -0.842; -0.465
C=C(C)CC(C=O)=NC + hydroxylamine (NO) = C=C(C)CC(C=NO)=NC + water (O): -0.473; -0.420
C=C(C)CC(C=O)=NC + bromine (BrBr) = CN=C(C=O)CC(C)(Br)CBr: -1.158; -0.595
C=C(C)CC(C=O)=NC + hydrogen ([H][H]) = CN=C(C=O)CC(C)C: -1.233; -0.841
C=C(C)CC(C=O)=NC + methane (C) = C=CCC(C=O)=NC + ethane (CC): 0.287; 0.249
C=C(C)CC(C=O)=NC + hydrogen chloride (Cl) = CN=C(C=O)CC(C)(C)Cl: -0.693; -0.168
C=C(C)CC(C=O)=NC + hydrogen cyanide (C#N) = C=C(C)CC(=NC)C(O)C#N: -0.645; -0.162
COCC(CO)C[Si](C)(C)C = COCC(C=O)C[Si](C)(C)C + hydrogen ([H][H]): 0.747; 0.333
COCC(CO)C[Si](C)(C)C + chlorine (ClCl) = COC(Cl)C(CO)C[Si](C)(C)C + hydrogen chloride (Cl): -1.542; -1.508
COCC(CO)C[Si](C)(C)C + methane (C) = COCC(C)CO + C[Si](C)(C)C: -0.058; -0.126
COCC(CO)C[Si](C)(C)C + chlorine (ClCl) = COCC(C[Si](C)(C)C)C(O)Cl + hydrogen chloride (Cl): -1.614; -1.578
COCC(CO)C[Si](C)(C)C = C=C(COC)C[Si](C)(C)C + water (O): 0.281; -0.227
COCC(CO)C[Si](C)(C)C + methane (C) = CC[Si](C)(C)C + COCCCO: 0.146; 0.001
CCC(=N)O + methane (C) = propane (CCC) + N=CO: 0.349; 0.297
CCC(=N)O + hydrogen ([H][H]) = CCC(N)O: -0.542; -0.168
CCC(=N)O + chlorine (ClCl) = N=C(O)CCCl + hydrogen chloride (Cl): -1.210; -1.183
CCC(=N)O + chlorine (ClCl) = CC(Cl)C(=N)O + hydrogen chloride (Cl): -1.257; -1.221
CCC(=N)O + methane (C) = ethane (CC) + CC(=N)O: 0.083; 0.050
O=C(Cl)C=CC(O)c1cccs1 + hydrogen chloride (Cl) = O=C(Cl)CC(Cl)C(O)c1cccs1: -0.608; -0.120
O=C(Cl)C=CC(O)c1cccs1 + water (O) = O=C(O)C=CC(O)c1cccs1 + hydrogen chloride (Cl): -0.405; -0.379
O=C(Cl)C=CC(O)c1cccs1 + water (O) = O=C(Cl)CC(O)C(O)c1cccs1: -0.575; -0.061
O=C(Cl)C=CC(O)c1cccs1 + 1,3-butadiene (C=CC=C) = O=C(Cl)C1CC=CCC1C(O)c1cccs1: -1.728; -1.073
O=C(Cl)C=CC(O)c1cccs1 + hydrogen bromide (Br) = O=C(Cl)CC(Br)C(O)c1cccs1: -0.678; -0.199
O=C(Cl)C=CC(O)c1cccs1 + hydrogen chloride (Cl) = O=C(Cl)C(Cl)CC(O)c1cccs1: -0.470; 0.003
O=C(Cl)C=CC(O)c1cccs1 + chlorine (ClCl) = O=C(Cl)C=CC(O)c1cc(Cl)cs1 + hydrogen chloride (Cl): -1.177; -1.145
O=C(Cl)C=CC(O)c1cccs1 + nitric acid (O[N+](=O)[O-]) = O=C(Cl)C=CC(O)c1cc([N+](=O)[O-])cs1 + water (O): -1.197; -1.128
O=C1CC(C(=O)O)CN1 = O=C1CCCN1 + carbon dioxide (O=C=O): -0.295; -0.749
O=C1CC(C(=O)O)CN1 + methylamine (CN) = CNC(=O)C1CNC(=O)C1 + water (O): -0.291; -0.277
O=C1CC(C(=O)O)CN1 + chlorine (ClCl) = O=C1CC(C(=O)O)C(Cl)N1 + hydrogen chloride (Cl): -1.388; -1.357
O=C1CC(C(=O)O)CN1 + methane (C) = CC1CNC(=O)C1 + formic acid (O=CO): 0.332; 0.257
O=C1CC(C(=O)O)CN1 + methanol (CO) = COC(=O)C1CNC(=O)C1 + water (O): -0.225; -0.173
O=C1CC(C(=O)O)CN1 + chlorine (ClCl) = O=C1NCC(C(=O)O)C1Cl + hydrogen chloride (Cl): -1.120; -1.087
CC(=O)NCCCCCC(F)(F)F + chlorine (ClCl) = CC(=O)NCC(Cl)CCCC(F)(F)F + hydrogen chloride (Cl): -1.389; -1.338
CC(=O)NCCCCCC(F)(F)F + methane (C) = CCCCCCNC(C)=O + fluoroform (FC(F)F): 0.430; 0.359
CC(=O)NCCCCCC(F)(F)F + chlorine (ClCl) = CC(=O)NCCCCC(Cl)C(F)(F)F + hydrogen chloride (Cl): -1.128; -1.075
CC(=O)NCCCCCC(F)(F)F + water (O) = acetic acid (CC(=O)O) + NCCCCCC(F)(F)F: 0.262; 0.205
CC(C)(O)CO + methane (C) = ethane (CC) + CC(O)CO: 0.298; 0.245
CC(C)(O)CO + methane (C) = 2-propanol (CC(C)O) + ethanol (CCO): 0.356; 0.245
CC(C)(O)CO + chlorine (ClCl) = CC(O)(CO)CCl + hydrogen chloride (Cl): -1.279; -1.242
CC(C)(O)CO = CC(C)(O)C=O + hydrogen ([H][H]): 0.768; 0.388
CC(C)(O)CO + chlorine (ClCl) = CC(C)(O)C(O)Cl + hydrogen chloride (Cl): -1.519; -1.473
CC(C)(O)CO = CC(C)=CO + water (O): 0.454; -0.067
CC(C)(O)CO = C=C(C)CO + water (O): 0.653; 0.143
OCN1CSCC1Br + hydrogen peroxide (OO) = O=S1CC(Br)N(CO)C1 + water (O): -2.245; -2.145
OCN1CSCC1Br + hydrogen chloride (Cl) = OCN1CSCC1Cl + hydrogen bromide (Br): 0.118; 0.120
OCN1CSCC1Br + chlorine (ClCl) = OC(Cl)N1CSCC1Br + hydrogen chloride (Cl): -1.340; -1.300
OCN1CSCC1Br + ammonia (N) = NC1CSCN1CO + hydrogen bromide (Br): 0.185; 0.236
OCN1CSCC1Br = O=CN1CSCC1Br + hydrogen ([H][H]): 0.371; -0.030
OCN1CSCC1Br = OCN1C=CSC1 + hydrogen bromide (Br): 0.836; 0.363
OCN1CSCC1Br + chlorine (ClCl) = OCN1C(Br)CSC1Cl + hydrogen chloride (Cl): -1.315; -1.282
COc1ccc(C2CCC(OC)C2=O)cc1 + water (O) = COc1ccc(C2CCC(OC)C2(O)O)cc1: -0.349; 0.149
COc1ccc(C2CCC(OC)C2=O)cc1 + hydrogen cyanide (C#N) = COc1ccc(C2CCC(OC)C2(O)C#N)cc1: -0.588; -0.103
COc1ccc(C2CCC(OC)C2=O)cc1 + hydrogen ([H][H]) = COc1ccc(C2CCC(OC)C2O)cc1: -0.682; -0.299
COc1ccc(C2CCC(OC)C2=O)cc1 + chlorine (ClCl) = COc1ccc(C2CCC(OC)C2=O)c(Cl)c1 + hydrogen chloride (Cl): -1.280; -1.243
COc1ccc(C2CCC(OC)C2=O)cc1 + chlorine (ClCl) = COc1ccc(C2CCC(OC)C2=O)cc1Cl + hydrogen chloride (Cl): -1.211; -1.177
COc1ccc(C2CCC(OC)C2=O)cc1 + methylamine (CN) = CN=C1C(OC)CCC1c1ccc(OC)cc1 + water (O): -0.161; -0.095
COc1ccc(C2CCC(OC)C2=O)cc1 + nitric acid (O[N+](=O)[O-]) = COc1ccc(C2CCC(OC)C2=O)cc1[N+](=O)[O-] + water (O): -1.108; -1.039
COc1ccc(C2CCC(OC)C2=O)cc1 + chlorine (ClCl) = COc1ccc(C2CCC(OCCl)C2=O)cc1 + hydrogen chloride (Cl): -1.383; -1.347
CSc1cccc(C(=O)CN)c1 + methylamine (CN) = CN=C(CN)c1cccc(SC)c1 + water (O): 0.046; 0.096
CSc1cccc(C(=O)CN)c1 + water (O) = CSc1cccc(C(O)(O)CN)c1: -0.301; 0.244
CSc1cccc(C(=O)CN)c1 + methane (C) = CSc1cccc(C)c1 + NCC=O: 0.498; 0.356
CSc1cccc(C(=O)CN)c1 + hydroxylamine (NO) = CSc1cccc(C(CN)=NO)c1 + water (O): -0.355; -0.272
CSc1cccc(C(=O)CN)c1 + chlorine (ClCl) = CSc1cccc(C(=O)C(N)Cl)c1 + hydrogen chloride (Cl): -1.347; -1.303
CSc1cccc(C(=O)CN)c1 + methanol (CO) = COC(O)(CN)c1cccc(SC)c1: -0.433; 0.163
CSc1cccc(C(=O)CN)c1 + hydrogen cyanide (C#N) = CSc1cccc(C(O)(C#N)CN)c1: -0.495; 0.034
CSc1cccc(C(=O)CN)c1 + chlorine (ClCl) = NCC(=O)c1cccc(SCCl)c1 + hydrogen chloride (Cl): -1.123; -1.094
CCCC(O)CSC = CCCC=CSC + water (O): 0.499; 0.008
CCCC(O)CSC + chlorine (ClCl) = CCCC(O)C(Cl)SC + hydrogen chloride (Cl): -1.204; -1.167
CCCC(O)CSC + methane (C) = butane (CCCC) + CSCCO: 0.314; 0.235
CCCC(O)CSC = CCCC(=O)CSC + hydrogen ([H][H]): 0.642; 0.264
CCCC(O)CSC + chlorine (ClCl) = CCCC(O)(Cl)CSC + hydrogen chloride (Cl): -1.515; -1.467
CCCC(O)CSC + methane (C) = 1-butanol (CCCCO) + CCSC: 0.398; 0.281
CCCC(O)CSC + hydrogen peroxide (OO) = CCCC(O)CS(C)=O + water (O): -2.300; -2.207
CCCC(O)CSC = CCC=CCSC + water (O): 0.484; -0.019
C=C(C)COC(=O)OCCl + chlorine (ClCl) = C=C(C)C(Cl)OC(=O)OCCl + hydrogen chloride (Cl): -1.283; -1.250
C=C(C)COC(=O)OCCl + hydrogen ([H][H]) = CC(C)COC(=O)OCCl: -1.300; -0.910
C=C(C)COC(=O)OCCl + water (O) = CC(C)(O)COC(=O)OCCl: -0.640; -0.118
C=C(C)COC(=O)OCCl + hydrogen bromide (Br) = CC(CBr)COC(=O)OCCl: -0.709; -0.210
C=C(C)COC(=O)OCCl + water (O) = C=C(C)COC(=O)O + OCCl: 0.020; -0.052
C=C(C)COC(=O)OCCl + chlorine (ClCl) = C=C(CCl)COC(=O)OCCl + hydrogen chloride (Cl): -1.177; -1.138
C=C(C)COC(=O)OCCl + water (O) = C=C(C)COC(=O)OCO + hydrogen chloride (Cl): -0.126; -0.087
C=C(C)COC(=O)OCCl + hydrogen chloride (Cl) = CC(C)(Cl)COC(=O)OCCl: -0.771; -0.279